Bond lengths and angles of O=C(Cc1cncnn1)c1ccccc1, computed (isolated molecules, atoms numbered as in the SMILES, hydrogens last)

| bond | length (Å) |
| --- | --- |
| O1=C2 | 1.215 |
| C2-C3 | 1.524 |
| C3-C4 | 1.502 |
| C4:C5 | 1.403 |
| C5:N6 | 1.319 |
| N6:C7 | 1.341 |
| C7:N8 | 1.325 |
| N8:N9 | 1.335 |
| C2-C10 | 1.488 |
| C10:C11 | 1.398 |
| C11:C12 | 1.385 |
| C12:C13 | 1.394 |
| C13:C14 | 1.389 |
| C14:C15 | 1.391 |
| N9:C4 | 1.327 |
| C15:C10 | 1.396 |

| angle | value (degrees) |
| --- | --- |
| O1-C2-C3 | 119.3 |
| O1-C2-C10 | 121.6 |
| C3-C2-C10 | 119.0 |
| C2-C3-C4 | 110.3 |
| C3-C4-C5 | 121.6 |
| C3-C4-N9 | 117.6 |
| C5-C4-N9 | 120.8 |
| C4-C5-N6 | 121.0 |
| C5-N6-C7 | 114.4 |
| N6-C7-N8 | 127.0 |
| C7-N8-N9 | 118.0 |
| N8-N9-C4 | 118.7 |
| C2-C10-C11 | 118.1 |
| C2-C10-C15 | 122.1 |